Electron affinities of radicals (computed, isolated molecules, 298.15 K, ±0.5 kcal/mol)

| radical | anion | electron affinity (kcal/mol) |
| --- | --- | --- |
| CCCOC(=O)[C](C)O | CCCOC(=O)[C-](C)O | 25.0 |
| CCCOC(=O)C(C)[O] | CCCOC(=O)C(C)[O-] | 55.8 |